Geometry and vibrations (calculated, gas phase, Å, at the energy minimum)

O/N=C/[C@@H]1[C@@H]2CCCN[C@@H]2CN[C@H]1CC(F)(F)C1CCCC1, C16H27F2N3O:

49
O/N=C/[C@@H]1[C@@H]2CCCN[C@@H]2CN[C@H]1CC(F)(F)C1CCCC1 C16H27F2N3O
F 1.3295 -2.0645 -0.2787
N -2.3731 -0.3144 3.9640
C 3.1113 -2.3335 -4.1316
C -2.6555 1.0755 4.3189
C -0.0896 -0.1304 3.0747
H -1.7309 1.5313 4.6792
C 2.4579 -1.0074 -4.5066
C 2.5770 -2.5802 -2.7226
H 0.0046 0.9026 3.4160
H -1.1335 -0.8843 0.0873
H -2.7030 2.3681 1.1136
H 1.5547 -2.9547 -2.7847
H 0.4325 1.5249 1.0569
H -2.4880 0.6107 -1.3153
H 1.4010 -1.1733 -4.7224
H 0.2518 -0.7672 3.8897
H -3.0182 -0.0533 1.2665
H -3.3486 1.0692 5.1598
H 2.9067 -0.5293 -5.3757
H 3.4650 -1.0677 -1.4437
O -1.7240 2.6050 -2.2580
C 1.4026 0.3038 -0.3561
C 2.5755 -1.1862 -2.0629
N 0.7939 -0.3041 1.9307
H -4.1960 1.5120 2.8880
H 4.1977 -2.2182 -4.1088
H -1.2143 3.3980 -2.4360
N -1.0275 2.0335 -1.1757
H 1.2870 1.1125 -1.0741
H 1.8132 0.5804 -3.1477
H -3.3460 2.9370 3.4723
H 2.3877 0.3948 0.1027
C -3.2098 1.8990 3.1629
C -2.0454 0.3592 1.5633
C 0.3732 0.4728 0.7653
C 2.5998 -0.1672 -3.2327
H -1.3337 2.3087 2.1961
C -2.2808 1.8193 1.9558
C -1.5480 -0.4606 2.7645
C -1.5900 0.9553 -0.8038
C -1.0820 0.1727 0.3661
C 1.3906 -0.9901 -1.1419
H 2.8758 -3.1432 -4.8204
F 0.2372 -1.0771 -1.8872
H 3.1590 -3.3017 -2.1539
H -3.2515 -0.7957 3.8158
H 0.8322 -1.2835 1.6778
H 3.5527 0.3615 -3.2369
H -1.5800 -1.5197 2.4892

Harmonic vibrations (cm^-1): 23, 32, 42, 63, 71, 89, 97, 122, 135, 150, 173, 186, 251, 260, 264, 266, 271, 291, 321, 336, 361, 380, 384, 396, 426, 428, 448, 484, 518, 523, 552, 577, 611, 635, 659, 710, 728, 763, 772, 799, 822, 838, 855, 874, 886, 903, 907, 914, 927, 935, 940, 946, 961, 963, 981, 992, 1024, 1034, 1040, 1051, 1058, 1068, 1072, 1092, 1107, 1133, 1151, 1153, 1169, 1176, 1184, 1192, 1204, 1207, 1220, 1244, 1250, 1254, 1274, 1283, 1295, 1298, 1311, 1314, 1318, 1329, 1332, 1342, 1345, 1350, 1353, 1356, 1359, 1376, 1382, 1390, 1392, 1405, 1415, 1419, 1426, 1436, 1473, 1485, 1489, 1494, 1498, 1498, 1502, 1503, 1506, 1518, 1520, 1703, 2984, 3015, 3018, 3029, 3035, 3036, 3038, 3046, 3050, 3050, 3056, 3063, 3067, 3072, 3075, 3086, 3092, 3100, 3102, 3104, 3105, 3115, 3123, 3137, 3510, 3532, 3845
Zero-point energy: 270.9 kcal/mol
Entropy at 298.15 K (vibrations below 60 cm^-1 counted as 60): 621.0 J/(mol K)
Rotational constants (GHz): 0.581, 0.156, 0.133

O/N=C/[C@@H]1[C@@H]2CCCN[C@H]2CN[C@H]1CC(F)(F)C1CCCC1, C16H27F2N3O:

49
O/N=C/[C@@H]1[C@@H]2CCCN[C@H]2CN[C@H]1CC(F)(F)C1CCCC1 C16H27F2N3O
H -4.0199 -2.0003 1.3080
H 3.0475 3.0798 -1.1513
C -3.0282 -3.6623 2.3614
H -2.4563 3.9707 -1.3343
H -2.0546 -3.3933 4.2578
N 2.0477 -0.0658 -3.2741
H -3.8576 -4.1870 2.8331
C -1.8183 -0.1328 2.0813
H -0.1550 -1.3495 -1.8819
H -0.4774 -1.8767 3.4456
H -3.7111 -1.7304 3.0233
C 3.4183 1.9921 -2.9935
C 1.2123 0.3075 -2.1373
C -3.3131 -2.1844 2.1142
H 0.6091 3.8744 -0.2385
H 1.4709 1.8783 0.8681
H 1.7090 3.0621 -2.2891
H 1.4172 -0.8864 0.5110
C -0.0713 0.4772 0.3050
C 0.8820 1.6510 -0.0284
C 2.5069 2.4481 -1.8606
C -0.5120 0.5620 1.7604
H -2.8128 -4.1602 1.4128
O -1.5517 4.1422 -1.0636
H 1.8302 1.6567 -4.4045
H 3.2793 0.7242 -4.7492
H 4.2719 1.4395 -2.5890
H -1.6917 -1.7491 0.7559
H -0.9519 0.5620 -0.3339
H -0.6582 1.6066 2.0403
N -1.0653 2.8537 -0.8022
H 2.7916 -0.6718 -2.9442
N 0.5357 -0.8161 0.0159
H 1.5222 -1.7459 -1.5574
H -0.1335 -2.8263 2.0089
F -2.0849 0.1082 3.4092
H -1.2260 -4.5636 3.2407
C 1.8873 1.2521 -1.1411
C 2.6416 1.0868 -3.9433
H 0.2684 0.1527 2.4059
C 0.1284 2.9064 -0.3630
H 3.8167 2.8543 -3.5315
H 2.7024 0.6913 -0.6652
C -1.9214 -1.6139 1.8126
C -1.7708 -3.6211 3.2295
C -0.9352 -2.4633 2.6495
H 0.3388 0.8295 -2.5447
C 0.7604 -0.9761 -1.4198
F -2.8178 0.5068 1.3914

Harmonic vibrations (cm^-1): 22, 26, 29, 47, 57, 77, 89, 121, 128, 168, 173, 196, 214, 231, 244, 274, 286, 305, 314, 343, 354, 381, 398, 408, 429, 432, 454, 464, 505, 529, 559, 573, 609, 616, 650, 686, 722, 755, 764, 797, 837, 852, 870, 877, 883, 894, 901, 919, 929, 934, 949, 966, 970, 973, 996, 1004, 1023, 1034, 1045, 1054, 1082, 1092, 1104, 1107, 1115, 1116, 1135, 1154, 1165, 1177, 1182, 1202, 1206, 1213, 1231, 1243, 1244, 1257, 1269, 1276, 1285, 1292, 1304, 1310, 1327, 1328, 1332, 1343, 1347, 1350, 1355, 1357, 1370, 1374, 1382, 1388, 1395, 1402, 1409, 1417, 1434, 1441, 1467, 1484, 1489, 1492, 1495, 1498, 1498, 1502, 1502, 1506, 1523, 1696, 2979, 3002, 3010, 3017, 3018, 3029, 3034, 3036, 3044, 3049, 3055, 3063, 3064, 3075, 3075, 3081, 3084, 3091, 3096, 3100, 3103, 3112, 3116, 3122, 3486, 3497, 3840
Zero-point energy: 270.6 kcal/mol
Entropy at 298.15 K (vibrations below 60 cm^-1 counted as 60): 626.2 J/(mol K)
Rotational constants (GHz): 0.480, 0.157, 0.132

O/N=C/[C@@H]1[C@H]2CCCN[C@@H]2CN[C@@H]1CC(F)(F)C1CCCC1, C16H27F2N3O:

49
O/N=C/[C@@H]1[C@H]2CCCN[C@@H]2CN[C@@H]1CC(F)(F)C1CCCC1 C16H27F2N3O
H -0.8677 0.1505 -4.1781
H -0.4511 -1.4126 -1.6008
C -0.9762 0.0827 2.3606
H 2.2028 0.1452 2.1984
H 1.1227 0.8758 -2.8182
C 1.5788 0.2654 -0.8221
C -0.6795 0.8617 -0.0595
H -0.5186 0.3155 4.9601
C 2.0830 -0.1910 4.3583
O -4.8195 0.6990 -1.8450
C 1.4968 1.0728 4.9859
H -1.9041 -1.1385 -3.5970
C 1.4930 -0.2257 2.9360
H 1.6149 -0.4411 -4.8299
H 0.8481 2.1280 -0.4924
H -1.8867 -0.7756 0.6935
C 0.2543 0.7016 2.9748
N 1.9555 -1.0072 -2.8694
H 3.1715 -0.2073 4.3590
N -3.5005 1.1711 -1.9165
H 1.6450 -0.6686 -0.2545
C 1.4975 -1.3391 -4.2171
C -2.6838 0.2882 -1.4977
H 1.2264 -1.2430 2.6502
H -0.1615 -1.0753 0.7817
H 2.1629 -2.0972 -4.6290
C -0.8724 -0.7827 -3.6043
H 2.5898 0.6670 -0.8772
H 1.5480 1.0740 6.0736
C 0.0686 1.0809 4.4500
H -3.0574 -0.6769 -1.1598
C 0.0444 -1.8017 -4.2731
F -1.3132 -1.0517 3.0608
H 1.9850 -1.8541 -2.3108
H 1.7402 -1.0601 4.9218
F -2.0341 0.9415 2.5360
C -0.3944 -0.4840 -2.1866
C -0.9241 -0.3069 0.8974
N 0.7441 1.2081 -0.0831
H 0.4686 1.5955 2.3907
C 1.0731 -0.0459 -2.2222
H -0.4416 2.0338 4.5713
H 2.0319 1.9543 4.6243
H -5.3248 1.4433 -2.1786
C -1.2221 0.5972 -1.4849
H -0.0444 -2.7626 -3.7569
H -1.0997 1.5318 -2.0424
H -1.2130 1.7298 0.3323
H -0.2563 -1.9659 -5.3094

Harmonic vibrations (cm^-1): 20, 32, 37, 46, 63, 80, 89, 119, 148, 168, 179, 187, 232, 242, 262, 282, 288, 316, 324, 340, 349, 365, 401, 405, 417, 435, 469, 488, 523, 528, 541, 564, 577, 598, 622, 662, 723, 760, 775, 785, 838, 842, 872, 878, 884, 889, 910, 920, 929, 936, 950, 967, 969, 975, 980, 1001, 1016, 1033, 1046, 1056, 1081, 1094, 1103, 1112, 1119, 1128, 1143, 1154, 1175, 1180, 1193, 1200, 1205, 1206, 1221, 1242, 1245, 1259, 1262, 1272, 1275, 1292, 1304, 1307, 1315, 1328, 1330, 1337, 1344, 1347, 1349, 1356, 1368, 1378, 1381, 1384, 1394, 1399, 1407, 1408, 1432, 1448, 1474, 1482, 1489, 1495, 1496, 1498, 1500, 1501, 1502, 1506, 1523, 1697, 2972, 2984, 3012, 3019, 3020, 3026, 3028, 3036, 3048, 3057, 3061, 3062, 3072, 3075, 3076, 3088, 3092, 3097, 3098, 3103, 3109, 3115, 3123, 3126, 3484, 3520, 3843
Zero-point energy: 270.6 kcal/mol
Entropy at 298.15 K (vibrations below 60 cm^-1 counted as 60): 623.6 J/(mol K)
Rotational constants (GHz): 0.396, 0.173, 0.132

O/N=C/[C@@H]1[C@H]2NCOC[C@H]2NC[C@H]1/N=C\c1nnco1, C11H16N6O3:

36
O/N=C/[C@@H]1[C@H]2NCOC[C@H]2NC[C@H]1/N=C\c1nnco1 C11H16N6O3
N 1.3675 -2.4450 1.9885
C -0.7618 0.2617 1.9413
O -0.1951 2.6132 -2.7897
H 1.8120 2.5721 -2.7088
H -0.0069 2.2747 0.3983
C -0.0605 1.3814 -0.2286
C 2.9796 -3.8045 2.3445
N 0.7118 -1.5730 -0.9409
H -2.2761 0.2060 -2.3875
C -1.6376 -0.9634 -0.8396
C -1.3414 2.6052 -1.9658
H 1.0570 0.5851 -1.7198
H 1.0329 3.4686 -1.3759
H 2.4629 -2.5501 -1.2141
H -2.4631 -0.8458 -0.1199
O -2.1102 1.1444 3.4386
C -0.3542 -1.1563 -0.0397
H -2.2085 1.5846 -0.3034
H 3.7167 -4.4691 2.7552
H 1.0861 0.0617 0.9864
H -0.6978 -0.5601 2.6519
H -1.8264 -1.8619 -1.4259
N 1.0806 1.4221 -1.1439
N -1.5065 0.1691 -1.7344
H -1.3837 3.5285 -1.3722
C 1.6940 -2.2532 -0.5067
C 0.9868 2.5695 -2.0027
N -1.4813 1.2807 2.1900
C -1.3806 1.4220 -1.0088
H -2.2031 2.5896 -2.6337
C 1.9492 -2.7173 0.8627
N 2.0509 -3.1685 2.9684
H -2.5997 1.9662 3.5143
H -0.5268 -1.9170 0.7261
C 0.0407 0.1573 0.6800
O 2.9924 -3.5785 1.0158

Harmonic vibrations (cm^-1): 32, 50, 58, 82, 94, 108, 143, 155, 182, 213, 223, 238, 280, 316, 327, 328, 359, 380, 393, 407, 450, 509, 520, 562, 588, 641, 655, 681, 705, 724, 758, 789, 842, 851, 865, 885, 896, 919, 931, 936, 955, 969, 972, 983, 991, 1016, 1018, 1034, 1052, 1072, 1107, 1125, 1134, 1137, 1145, 1171, 1184, 1215, 1222, 1241, 1275, 1280, 1294, 1301, 1303, 1315, 1343, 1351, 1356, 1382, 1394, 1399, 1408, 1416, 1422, 1432, 1437, 1485, 1497, 1502, 1507, 1528, 1550, 1570, 1684, 1702, 2942, 2963, 2981, 2994, 3040, 3043, 3053, 3082, 3089, 3119, 3132, 3137, 3300, 3482, 3548, 3844
Zero-point energy: 184.0 kcal/mol
Entropy at 298.15 K (vibrations below 60 cm^-1 counted as 60): 552.1 J/(mol K)
Rotational constants (GHz): 0.529, 0.230, 0.187

O/N=C\[C@@H]1[C@@H]2NCOC[C@@H]2NC[C@@H]1/N=C/c1nnco1, C11H16N6O3:

36
O/N=C\[C@@H]1[C@@H]2NCOC[C@@H]2NC[C@@H]1/N=C/c1nnco1 C11H16N6O3
H 2.5412 -0.5654 0.1918
N 1.3103 -0.2280 -2.3604
H 1.8070 -1.0980 -2.4944
C 1.9799 0.3556 0.0104
N -0.7912 1.7051 1.7718
H -6.0652 -2.0867 1.3075
C 2.0926 0.6529 -1.4983
H -0.9714 -3.1899 0.5793
H -0.8227 1.6750 -0.1908
H 3.1421 0.5093 -1.7650
C 2.3609 2.7389 0.3641
C -0.3803 1.1989 0.6747
C -5.1012 -2.5586 1.2660
O 2.6244 2.9525 -1.0157
C -0.0684 -1.0066 -0.4424
H 2.0186 2.3210 -2.8464
H 3.0081 3.4223 0.9058
C 1.7955 2.1163 -1.8025
H -0.4846 -1.2534 -2.5417
C 0.5511 0.0336 0.5077
O -4.0679 -1.8491 0.7654
N -1.4412 -1.2552 -0.0544
C -3.0530 -2.7363 0.8691
N -4.7843 -3.7487 1.6411
N -3.4177 -3.8689 1.3767
H 3.6203 1.2419 0.8197
H 0.7412 2.3594 -1.6244
H 1.3188 2.9904 0.5677
H 0.6641 -0.4172 1.4923
H 0.5379 -1.9232 -0.3793
N 2.6211 1.3970 0.8173
H -0.6549 1.5529 3.6139
C -0.0359 -0.5072 -1.8867
H -0.6492 0.3907 -1.9721
O -0.2406 1.0722 2.8947
C -1.7053 -2.3939 0.4375

Harmonic vibrations (cm^-1): 20, 36, 38, 50, 84, 110, 128, 161, 188, 202, 229, 249, 256, 317, 338, 361, 366, 401, 407, 441, 455, 471, 514, 539, 596, 609, 645, 657, 676, 728, 742, 750, 786, 820, 838, 865, 900, 913, 931, 949, 965, 967, 971, 982, 998, 1007, 1014, 1035, 1054, 1096, 1114, 1131, 1140, 1147, 1175, 1185, 1203, 1217, 1221, 1242, 1256, 1299, 1306, 1310, 1329, 1338, 1346, 1356, 1358, 1368, 1374, 1392, 1396, 1411, 1416, 1425, 1432, 1500, 1504, 1510, 1514, 1519, 1551, 1578, 1705, 1712, 2949, 3003, 3023, 3048, 3058, 3062, 3070, 3099, 3105, 3121, 3140, 3182, 3300, 3536, 3538, 3846
Zero-point energy: 184.3 kcal/mol
Entropy at 298.15 K (vibrations below 60 cm^-1 counted as 60): 556.3 J/(mol K)
Rotational constants (GHz): 0.765, 0.172, 0.154

O/N=C/[C@@H]1[C@H]2CCCC[C@@H]2N[C@H]1O, C9H16N2O2:

29
O/N=C/[C@@H]1[C@H]2CCCC[C@@H]2N[C@H]1O C9H16N2O2
O -3.1737 0.0839 0.8640
H 0.7466 2.9072 1.3058
N -1.0515 0.7478 1.6710
C 1.7447 2.2164 -0.4946
C -1.2248 -0.8833 -0.1275
C 0.1156 -0.1611 -0.1702
H -1.9196 -1.1335 1.9571
H 1.1248 2.8631 -1.1224
H 2.5338 1.1663 -2.2050
H 0.8159 -0.6984 0.4803
H 0.6105 -4.7229 -0.3218
C -0.2325 1.1508 0.5226
H -3.4603 0.6411 1.5921
C -1.8720 -0.3579 1.1878
H 2.6704 2.7603 -0.3036
C 0.7933 0.0837 -1.5038
O -0.2835 -4.3784 -0.2744
H 2.7614 0.3280 -0.6820
C -1.1838 -2.3717 -0.1896
H -0.8794 1.7324 -0.1448
C 2.0487 0.9251 -1.2583
H -2.1177 -2.9309 -0.1834
H 0.1089 0.6224 -2.1673
H -1.8645 -0.5245 -0.9392
H 1.0505 -0.8569 -1.9914
N -0.0719 -2.9892 -0.2416
C 1.0041 1.9638 0.8228
H 1.6470 1.4043 1.5107
H -0.4407 0.4121 2.4069

Harmonic vibrations (cm^-1): 46, 77, 90, 131, 171, 201, 247, 301, 312, 332, 365, 380, 394, 403, 451, 467, 516, 579, 596, 653, 734, 809, 821, 856, 873, 904, 934, 942, 956, 978, 1002, 1022, 1042, 1071, 1080, 1099, 1113, 1133, 1148, 1178, 1192, 1226, 1240, 1247, 1268, 1281, 1291, 1301, 1328, 1336, 1365, 1373, 1380, 1384, 1390, 1402, 1410, 1431, 1447, 1466, 1490, 1493, 1497, 1508, 1700, 2999, 3007, 3015, 3021, 3023, 3027, 3028, 3042, 3078, 3081, 3084, 3088, 3112, 3509, 3827, 3847
Zero-point energy: 159.6 kcal/mol
Entropy at 298.15 K (vibrations below 60 cm^-1 counted as 60): 454.8 J/(mol K)
Rotational constants (GHz): 1.017, 0.611, 0.426